Heats of reaction, calculated (isolated molecules, 298.15 K, ±0.8 kcal/mol)

| reaction | type | ΔH (kcal/mol) | ΔG (kcal/mol) | log10 K |
| --- | --- | --- | --- | --- |
| O=C1C=CC(=O)C(C2CCC2)=C1 + ClCl (chlorine) → O=C1C=CC(=O)C(C2CC(Cl)C2)=C1 + Cl (hydrogen chloride) | chlorination of a saturated carbon | -31.5 | -30.9 | 22.6 |
| O=C1C=CC(=O)C(C2CCC2)=C1 + O (water) → O=C1C=CC(O)(O)C=C1C1CCC1 | hydration of the carbonyl group | 0.8 | 12.1 | -8.9 |
| O=C1C=CC(=O)C(CC(=O)O)=C1 + [H][H] (hydrogen) → O=C(O)CC1=CC(=O)CCC1=O | hydrogenation of the C=C bond | -25.5 | -17.0 | 12.4 |
| O=C1C=CC(=O)C(CC(=O)O)=C1 → CC1=CC(=O)C=CC1=O + O=C=O (carbon dioxide) | loss of carbon dioxide | -8.7 | -19.5 | 14.3 |
| O=C1C=CC(=O)C(CF)=C1 + BrBr (bromine) → O=C1C=C(CF)C(=O)C(Br)C1Br | addition of bromine to the C=C bond | -19.4 | -8.0 | 5.9 |
| O=C1C=CC(=O)C(CF)=C1 + O (water) → O=C1C=C(CF)C(=O)C(O)C1 | addition of water to the C=C bond | -6.9 | 4.3 | -3.2 |
| O=C1C=CC(=O)C(CO)=C1 + Cl (hydrogen chloride) → O=C1CC(Cl)C(=O)C=C1CO | addition of hydrogen chloride to the C=C bond | -7.8 | 2.8 | -2.1 |
| O=C1C=CC(=O)C(CO)=C1 + Br (hydrogen bromide) → O=C1CC(Br)C(=O)C=C1CO | addition of hydrogen bromide to the C=C bond | -10.3 | 0.3 | -0.2 |
| O=C1C=CC(=O)C(OC(F)(F)F)=C1 + O (water) → O=C1C=CC(O)(O)C(OC(F)(F)F)=C1 | hydration of the carbonyl group | -2.7 | 8.7 | -6.4 |
| O=C1C=CC(=O)C(OC(F)(F)F)=C1 + O (water) → O=C1C=CC(O)(O)C=C1OC(F)(F)F | hydration of the carbonyl group | 0.6 | 11.9 | -8.7 |
| O=C1C=CC(=O)C(c2ccc(F)cc2)=C1 + C#N (hydrogen cyanide) → N#CC1(O)C=CC(=O)C(c2ccc(F)cc2)=C1 | addition of hydrogen cyanide to the carbonyl group | -3.2 | 7.9 | -5.8 |
| O=C1C=CC(=O)C(c2ccc(F)cc2)=C1 + C#N (hydrogen cyanide) → N#CC1(O)C=CC(=O)C=C1c1ccc(F)cc1 | addition of hydrogen cyanide to the carbonyl group | -4.5 | 6.7 | -4.9 |
| O=C1C=CC(=O)C(c2ccccc2)=C1 + [H][H] (hydrogen) → O=C1C=CC(O)C(c2ccccc2)=C1 | hydrogenation of the C=O bond | -13.2 | -4.4 | 3.3 |
| O=C1C=CC(=O)C(c2ccccc2)=C1 + O (water) → O=C1C=CC(O)(O)C(c2ccccc2)=C1 | hydration of the carbonyl group | -0.9 | 10.7 | -7.8 |
| O=C1C=CC(=O)C(c2cccs2)=C1 + BrBr (bromine) → O=C1C=C(c2cccs2)C(=O)C(Br)C1Br | addition of bromine to the C=C bond | -20.0 | -8.3 | 6.1 |
| O=C1C=CC(=O)C(c2cccs2)=C1 + C#N (hydrogen cyanide) → N#CC1(O)C=CC(=O)C(c2cccs2)=C1 | addition of hydrogen cyanide to the carbonyl group | -2.9 | 8.0 | -5.8 |